# Calculated conformers (isolated molecules, atoms numbered as in the SMILES, hydrogens last, machine-learned potential, ±0.4 kJ/mol)

## CN(C)Cc1c(O)cc(F)cc1S(=O)(=O)c1nnns1

conformer  shape                                                                                                                              energy above the lowest (kJ/mol)
1          C1-N2-C4-C5 71°; N2-C4-C5-C6 43°; C5-C6-O7-H29 -18°; C11-C12-S13-O14 -1°; C12-S13-C16-N17 37°; hydrogen bond O7-H···N2 1.73 Å      0.00
2          C1-N2-C4-C5 -166°; N2-C4-C5-C6 36°; C5-C6-O7-H29 -14°; C11-C12-S13-O14 3°; C12-S13-C16-N17 -2°; hydrogen bond O7-H···N2 1.69 Å     1.54
3          C1-N2-C4-C5 168°; N2-C4-C5-C6 -45°; C5-C6-O7-H29 18°; C11-C12-S13-O14 112°; C12-S13-C16-N17 74°; hydrogen bond O7-H···N2 1.73 Å    15.05
4          C1-N2-C4-C5 -168°; N2-C4-C5-C6 46°; C5-C6-O7-H29 -18°; C11-C12-S13-O14 -113°; C12-S13-C16-N17 74°; hydrogen bond O7-H···N2 1.74 Å  15.47
5          C1-N2-C4-C5 166°; N2-C4-C5-C6 123°; C5-C6-O7-H29 -179°; C11-C12-S13-O14 143°; C12-S13-C16-N17 36°                                  19.13

## CN(C)Cc1cccc([P@@](C)[C@@H](O)C(N)=O)c1C(=O)O

conformer  shape                                                                                                                                                                                                  energy above the lowest (kJ/mol)
1          C1-N2-C4-C5 69°; N2-C4-C5-C6 -127°; C8-C9-P10-C11 -1°; C9-P10-C12-O13 -148°; P10-C12-O13-H36 102°; hydrogen bond O13-H···O16 2.04 Å; hydrogen bond N15-H···O19 2.11 Å                                  0.00
2          C1-N2-C4-C5 68°; N2-C4-C5-C6 -132°; C8-C9-P10-C11 -42°; C9-P10-C12-O13 -70°; P10-C12-O13-H36 135°; hydrogen bond O13-H···O16 1.90 Å; hydrogen bond N15-H···O19 2.04 Å                                  3.03
3          C1-N2-C4-C5 172°; N2-C4-C5-C6 109°; C8-C9-P10-C11 105°; C9-P10-C12-O13 102°; P10-C12-O13-H36 91°; hydrogen bond O13-H···O16 2.08 Å; hydrogen bond N15-H···O19 1.99 Å; hydrogen bond O20-H···N2 1.66 Å  7.44
4          C1-N2-C4-C5 -71°; N2-C4-C5-C6 -33°; C8-C9-P10-C11 -17°; C9-P10-C12-O13 52°; P10-C12-O13-H36 24°; hydrogen bond O13-H···O19 1.82 Å                                                                      13.16
5          C1-N2-C4-C5 -170°; N2-C4-C5-C6 54°; C8-C9-P10-C11 -18°; C9-P10-C12-O13 55°; P10-C12-O13-H36 21°; hydrogen bond O13-H···O19 1.83 Å                                                                      14.93

## CN(C)Cc1cccc([P@@](C)[C@H](O)C(N)=O)c1C(=O)O

conformer  shape                                                                                                                                                                   energy above the lowest (kJ/mol)
1          C1-N2-C4-C5 172°; N2-C4-C5-C6 109°; C8-C9-P10-C11 -15°; C9-P10-C12-O13 96°; P10-C12-O13-H36 -26°; hydrogen bond O13-H···O19 1.78 Å; hydrogen bond O20-H···N2 1.66 Å     0.00
2          C1-N2-C4-C5 -64°; N2-C4-C5-C6 110°; C8-C9-P10-C11 -122°; C9-P10-C12-O13 -51°; P10-C12-O13-H36 -124°; hydrogen bond O13-H···O16 1.94 Å; hydrogen bond O20-H···N2 1.67 Å  19.58
3          C1-N2-C4-C5 -71°; N2-C4-C5-C6 -29°; C8-C9-P10-C11 -8°; C9-P10-C12-O13 -77°; P10-C12-O13-H36 -109°; hydrogen bond O13-H···O16 1.98 Å; hydrogen bond N15-H···O19 2.17 Å   26.41
4          C1-N2-C4-C5 170°; N2-C4-C5-C6 -58°; C8-C9-P10-C11 145°; C9-P10-C12-O13 148°; P10-C12-O13-H36 -9°; hydrogen bond O20-H···O16 1.65 Å                                      31.55

## CN(C)Cc1ccccn1

conformer  shape                               energy above the lowest (kJ/mol)
1          C1-N2-C4-C5 167°; N2-C4-C5-C6 -32°  0.00
2          C1-N2-C4-C5 63°; N2-C4-C5-C6 -92°   6.60
3          C1-N2-C4-C5 169°; N2-C4-C5-C6 99°   9.20